# Geometry and vibrations, computed (gas phase, Å, at the energy minimum)

## O/N=C/[C@@H](O[C@@H]1CCCCc2nc[nH]c2C1)c1ccccc1, C17H21N3O2

43
O/N=C/[C@@H](O[C@@H]1CCCCc2nc[nH]c2C1)c1ccccc1 C17H21N3O2
C -0.0648 4.0108 1.0073
H 0.2975 -1.0635 -2.8803
H 1.9749 -1.5314 0.4553
H 0.1730 -5.9323 -2.0262
H 1.5693 -2.6231 3.5413
C 0.4501 -3.0301 -3.7495
C 2.4078 1.9112 2.4732
C 0.0251 -3.9720 -1.1745
C -0.8704 0.7674 1.3969
H 0.0512 4.8444 1.7018
N 1.4628 0.9514 2.3248
C -0.1393 -1.6519 -0.2457
H 0.4034 4.3368 0.0730
C -1.8841 2.9913 -0.5173
H -2.0732 0.1194 -0.2499
H 0.6178 -2.6601 -4.7512
C -0.9651 1.8392 -0.9213
N 1.9954 3.0744 2.0327
H -0.1360 -4.3374 -0.1678
O 1.8684 -2.2149 2.7247
N 0.7051 -2.2410 1.9222
H -1.8457 3.7148 -1.3344
H -2.0674 4.7080 0.7306
H 0.0772 2.1605 -0.8865
C 0.7110 2.8617 1.5733
H 3.3714 1.7082 2.9078
H -1.1737 1.5721 -1.9585
C 0.0544 -2.5974 -1.4129
H -1.7583 1.2706 1.7772
H 0.5527 -5.0948 -4.3264
H 1.5542 -0.0129 2.6010
H -1.0887 -1.8812 0.2488
C 0.2714 -2.1281 -2.7035
C 0.9703 -1.8248 0.7506
H -0.8457 -0.2024 1.8940
C 0.3565 1.5439 1.7468
O -0.1128 -0.3131 -0.6923
C 0.2017 -4.8692 -2.2191
C -1.0791 0.5634 -0.1077
C -1.5519 3.7475 0.7779
C 0.4149 -4.3982 -3.5118
H -2.9197 2.6415 -0.4761
H -1.9617 3.2411 1.6517

Frequencies (harmonic, cm-1): 23, 26, 51, 65, 80, 92, 97, 162, 173, 190, 208, 228, 247, 265, 289, 301, 317, 331, 358, 381, 409, 415, 440, 448, 484, 526, 550, 579, 604, 609, 626, 645, 665, 684, 707, 712, 742, 765, 802, 821, 830, 848, 864, 873, 901, 932, 936, 948, 956, 978, 989, 994, 1009, 1013, 1017, 1026, 1049, 1071, 1096, 1115, 1128, 1133, 1134, 1149, 1168, 1173, 1179, 1196, 1212, 1225, 1240, 1258, 1264, 1274, 1279, 1300, 1304, 1321, 1339, 1346, 1352, 1367, 1378, 1387, 1394, 1396, 1413, 1429, 1432, 1484, 1485, 1489, 1491, 1493, 1499, 1524, 1529, 1531, 1630, 1634, 1653, 1698, 2981, 3017, 3021, 3026, 3045, 3048, 3061, 3070, 3072, 3090, 3094, 3110, 3133, 3169, 3184, 3194, 3206, 3218, 3258, 3610, 3832
Zero-point energy: 952.9 kJ/mol
Entropy at 298.15 K (vibrations below 60 cm^-1 counted as 60): 590.9 J/(mol K)
Rotational constants (GHz): 0.482, 0.177, 0.144

## O/N=C/[C@@H](O[C@H]1CCCCc2nc[nH]c2C1)c1ccccc1, C17H21N3O2

43
O/N=C/[C@@H](O[C@H]1CCCCc2nc[nH]c2C1)c1ccccc1 C17H21N3O2
C -3.1551 -1.2677 1.9724
C -1.2384 -0.8230 3.9308
N 3.8978 -0.9277 0.1060
H 3.4190 -1.6464 2.0523
H 1.0192 -1.6696 1.2233
C 3.2713 1.3711 -2.4206
H -2.9296 2.0011 0.5833
C -0.0547 0.5847 -1.1824
H -5.1690 1.6884 -1.8298
H 3.7080 1.9084 -1.5752
H 4.6337 -0.2914 -2.3124
H 0.7762 -0.8983 -2.5029
H 1.7650 2.7867 -2.9317
C 0.9667 1.7084 -1.2560
C -1.0666 -0.2838 2.6571
C 3.5580 -0.1264 -2.2603
H -0.1975 0.3139 2.4233
C 0.5382 -0.8044 -1.4426
N 1.8148 -1.4375 0.6544
H -0.8641 0.7702 -1.8982
H 1.3274 1.1531 -3.3314
H 0.4169 2.6402 -1.1215
C -2.0233 -0.5095 1.6713
H -3.9040 -1.4351 1.2082
C 3.1092 -1.3619 1.0617
H -4.1996 -2.3972 3.4630
H -2.0085 -0.7589 -0.4463
C 1.7766 -1.0233 -0.6568
H 1.6288 1.6107 -0.3940
H -2.4915 -2.0038 5.2123
O -4.6196 1.9591 -1.0909
C -3.3228 -1.8055 3.2413
C 3.0696 -0.7076 -0.9754
H -0.2127 -1.5669 -1.2252
H -0.4934 -0.6422 4.6931
H 3.7943 1.7173 -3.3151
C 1.7954 1.7645 -2.5537
N -3.7283 0.8876 -0.9630
C -2.3620 -1.5852 4.2245
O -0.5820 0.6259 0.1469
H 3.1104 -0.6619 -3.1030
C -2.9069 1.0924 -0.0127
C -1.8670 0.0513 0.2757

Frequencies (harmonic, cm-1): 16, 27, 37, 47, 58, 82, 105, 134, 162, 171, 188, 216, 240, 262, 287, 305, 328, 347, 364, 399, 409, 410, 413, 445, 473, 488, 528, 547, 585, 600, 626, 639, 650, 680, 715, 723, 766, 770, 772, 818, 848, 860, 869, 872, 906, 924, 941, 956, 961, 980, 998, 999, 1011, 1011, 1017, 1034, 1049, 1058, 1091, 1100, 1111, 1118, 1121, 1146, 1158, 1174, 1192, 1197, 1213, 1227, 1242, 1261, 1265, 1269, 1288, 1311, 1315, 1323, 1338, 1346, 1354, 1370, 1373, 1380, 1384, 1398, 1410, 1420, 1441, 1475, 1482, 1484, 1486, 1491, 1497, 1506, 1526, 1532, 1633, 1648, 1653, 1696, 3005, 3020, 3022, 3026, 3029, 3046, 3047, 3072, 3074, 3093, 3095, 3096, 3134, 3171, 3183, 3194, 3205, 3211, 3259, 3644, 3842
Zero-point energy: 951.3 kJ/mol
Entropy at 298.15 K (vibrations below 60 cm^-1 counted as 60): 599.6 J/(mol K)
Rotational constants (GHz): 0.401, 0.197, 0.142

## O/N=C\[C@@H](O[C@H]1CCCCc2nc[nH]c2C1)c1ccccc1, C17H21N3O2

43
O/N=C\[C@@H](O[C@H]1CCCCc2nc[nH]c2C1)c1ccccc1 C17H21N3O2
C -1.3499 0.9709 -0.2307
H -0.9206 4.0252 -2.9433
C -1.9859 2.2477 -2.4140
C -0.0748 -2.5704 0.8061
H 0.0849 -2.8202 -0.2340
C -3.2457 -0.1485 -0.0996
C 1.1302 0.8740 -0.7927
H 2.0622 1.3932 -0.5309
H 4.5974 -1.7168 2.8017
C -1.3443 -2.8030 2.8426
O 1.3501 -0.5307 -0.6589
N -2.0547 0.0486 0.5134
C 0.7361 -1.6117 1.4133
N 3.9231 -2.1749 1.1282
H 1.1493 -0.5326 3.2174
H 0.5986 2.5131 -3.8009
H -1.7379 -3.9015 1.0384
H -1.9368 1.6840 -3.3513
H -2.8887 2.8566 -2.4821
C -0.7667 3.1604 -2.2960
H 1.6864 0.6936 -2.8185
H 2.2312 -0.0994 1.1707
H 1.3904 3.1603 -2.3876
H 0.2447 1.0580 1.1618
H -3.9862 -0.8296 0.2831
C 2.9563 -1.9092 0.3426
H -0.7188 3.5611 -1.2834
C 0.8292 1.0795 -2.2649
H 2.9665 -2.4332 -0.6043
H 0.1082 2.4764 0.1678
C -1.1086 -3.1655 1.5183
H -2.1542 -3.2591 3.3938
C 0.5101 -1.2656 2.7423
C 0.5655 2.5179 -2.7093
O 3.8064 -1.4505 2.3285
C 0.0325 1.3901 0.1441
C -2.1827 1.2942 -1.2767
N -3.3645 0.5872 -1.1787
H -0.0201 0.4446 -2.5226
H -1.7095 -0.4430 1.3212
H -0.7088 -1.5710 4.4829
C -0.5320 -1.8537 3.4548
C 1.8320 -0.9464 0.6074

Frequencies (harmonic, cm-1): 25, 32, 50, 53, 68, 87, 98, 118, 179, 189, 208, 212, 249, 277, 282, 299, 321, 331, 386, 391, 407, 410, 458, 487, 505, 532, 553, 566, 581, 626, 654, 663, 670, 689, 707, 713, 740, 783, 803, 820, 827, 832, 864, 865, 900, 906, 917, 932, 938, 957, 990, 991, 1009, 1013, 1019, 1026, 1048, 1070, 1091, 1111, 1118, 1124, 1131, 1147, 1165, 1173, 1178, 1198, 1213, 1222, 1240, 1256, 1272, 1278, 1280, 1300, 1306, 1332, 1341, 1345, 1355, 1372, 1378, 1383, 1392, 1394, 1399, 1415, 1430, 1479, 1488, 1488, 1490, 1492, 1499, 1522, 1525, 1530, 1631, 1632, 1649, 1710, 2975, 3016, 3020, 3046, 3048, 3049, 3060, 3063, 3071, 3088, 3096, 3105, 3177, 3184, 3191, 3192, 3200, 3209, 3256, 3625, 3844
Zero-point energy: 952.9 kJ/mol
Entropy at 298.15 K (vibrations below 60 cm^-1 counted as 60): 593.2 J/(mol K)
Rotational constants (GHz): 0.426, 0.232, 0.168

## O/N=C/[C@@H](S[C@@H]1CCCO1)[C@@H]1[C@H]2CCC[C@@H](CNc3cn[nH]n3)[C@H]21, C16H25N5O2S

49
O/N=C/[C@@H](S[C@@H]1CCCO1)[C@@H]1[C@H]2CCC[C@@H](CNc3cn[nH]n3)[C@H]21 C16H25N5O2S
H -3.8286 -2.7839 0.6624
C 2.0594 -0.6904 1.6576
C -0.1373 1.9203 -1.2981
H -2.8951 0.8519 1.9639
C -0.0125 1.2000 0.0095
H 1.9635 0.2918 3.6890
N 1.3721 -1.7240 1.1789
H 2.5829 2.5496 0.0572
C 2.7160 2.3074 -1.0027
O -1.7650 -2.7647 0.7982
H 4.1290 -0.0660 -0.8133
C -1.1699 0.4338 0.6087
H -0.8081 -0.3243 1.3057
N -1.9968 2.5817 1.3153
H 2.0082 3.0134 -2.8935
N 3.0414 -0.0475 0.9414
H -2.7992 4.1261 1.9803
H 3.2882 0.8532 1.3122
H 3.7845 2.3919 -1.2155
O -2.9820 3.1932 2.1086
H -2.2142 -5.0237 -0.6328
N 0.5982 -2.0843 2.2123
C 1.9219 3.3007 -1.8417
H 0.3807 -0.1916 -1.6385
H -1.3926 -3.4465 -2.2128
H -3.0711 -4.1751 1.4762
C 2.2671 0.8755 -1.2921
H 2.7584 -1.1639 -0.7608
N 0.6933 -1.3358 3.2913
C -1.4810 -2.1551 -0.4564
H 0.3446 3.8407 -0.4811
C -2.8445 -4.1401 -0.7183
H 2.5131 0.6883 -2.3452
H 0.5496 1.7374 0.7651
H -1.0620 1.7404 -1.8304
C -2.1108 1.3152 1.3707
H 2.3415 4.3033 -1.7486
H -0.1919 -2.6930 2.0547
H -2.8532 -2.4710 -2.1172
C 0.4512 3.3145 -1.4330
C -2.1376 -3.0458 -1.5302
H -0.1253 3.8801 -2.1652
H -3.7990 -4.4329 -1.1498
C 1.6366 -0.4484 2.9810
C 0.7667 0.7087 -1.1747
S -2.1871 -0.4874 -0.5996
H -0.3991 -2.0838 -0.5243
C 3.0843 -0.1566 -0.5072
C -2.9885 -3.4835 0.6428

Frequencies (harmonic, cm-1): 29, 35, 51, 58, 67, 71, 75, 89, 100, 109, 127, 143, 153, 192, 209, 233, 239, 249, 283, 288, 318, 332, 350, 368, 393, 402, 420, 426, 450, 456, 507, 550, 560, 596, 610, 672, 683, 703, 706, 719, 726, 738, 741, 786, 813, 833, 859, 863, 878, 917, 922, 928, 934, 940, 951, 954, 958, 968, 983, 998, 1017, 1028, 1035, 1046, 1056, 1060, 1082, 1105, 1108, 1109, 1126, 1137, 1148, 1165, 1173, 1179, 1205, 1215, 1218, 1226, 1228, 1240, 1260, 1264, 1283, 1291, 1299, 1301, 1314, 1320, 1327, 1328, 1338, 1347, 1365, 1369, 1376, 1380, 1386, 1394, 1395, 1412, 1419, 1433, 1484, 1489, 1492, 1495, 1496, 1498, 1507, 1507, 1523, 1570, 1619, 1694, 2986, 3008, 3022, 3030, 3031, 3038, 3060, 3066, 3072, 3076, 3080, 3084, 3111, 3115, 3126, 3129, 3131, 3138, 3138, 3144, 3160, 3268, 3582, 3629, 3845
Zero-point energy: 1092.6 kJ/mol
Entropy at 298.15 K (vibrations below 60 cm^-1 counted as 60): 667.0 J/(mol K)
Rotational constants (GHz): 0.268, 0.185, 0.160

## O/N=C/[C@@H](Sc1nnco1)[C@H](O)c1ccncc1, C10H10N4O3S

28
O/N=C/[C@@H](Sc1nnco1)[C@H](O)c1ccncc1 C10H10N4O3S
C -0.4425 -1.5309 0.9643
C 0.4943 -1.6888 3.1634
C 0.3077 -0.0029 -0.8783
H 0.6252 5.5884 0.4524
C 0.1670 2.5832 -0.2496
S -0.9407 1.2676 -0.4515
H -1.3432 -1.5703 -2.0999
H 1.6766 -1.4928 1.3880
N -0.7031 -1.7883 3.7477
N 1.4511 2.6144 -0.4012
C 0.6752 -1.5607 1.7934
H 0.4472 -2.1199 -0.8728
C -0.2770 -1.3759 -0.5243
C -1.6926 -1.6402 1.5572
H 1.2545 1.0095 -2.6302
N 1.8335 3.9366 -0.1120
N 0.3121 -0.7503 -3.1508
O -1.5239 -1.5713 -1.1524
O 0.7376 -0.4436 -4.4424
H 0.4196 -1.1883 -4.9579
C 0.6845 0.1390 -2.3189
H 1.1798 0.2085 -0.2596
C -1.7655 -1.7639 2.9410
C 0.7502 4.5582 0.1762
O -0.3608 3.7770 0.1132
H -2.5873 -1.6310 0.9545
H 1.3504 -1.7165 3.8248
H -2.7298 -1.8467 3.4257

Frequencies (harmonic, cm-1): 24, 34, 48, 56, 82, 102, 108, 164, 174, 185, 225, 241, 282, 315, 357, 383, 398, 418, 420, 492, 520, 560, 569, 642, 645, 676, 703, 708, 753, 780, 818, 843, 882, 893, 954, 959, 964, 970, 984, 998, 1006, 1008, 1020, 1064, 1091, 1104, 1116, 1150, 1208, 1218, 1231, 1236, 1247, 1278, 1286, 1306, 1320, 1350, 1368, 1431, 1443, 1456, 1512, 1533, 1571, 1613, 1650, 1694, 3017, 3091, 3147, 3169, 3175, 3186, 3226, 3302, 3758, 3839
Zero-point energy: 536.8 kJ/mol
Entropy at 298.15 K (vibrations below 60 cm^-1 counted as 60): 544.8 J/(mol K)
Rotational constants (GHz): 0.444, 0.299, 0.208

## O/N=C\[C@@H](Sc1nnco1)[C@@H](O)c1ccncc1, C10H10N4O3S

28
O/N=C\[C@@H](Sc1nnco1)[C@@H](O)c1ccncc1 C10H10N4O3S
H -1.6956 0.1318 0.5935
H 2.3381 0.8221 -3.3503
C 0.9666 1.4133 2.1175
C -0.6017 0.0861 0.6339
C -0.0893 -0.0120 -0.8283
H -0.5872 4.7251 1.1013
S -1.2028 -0.8522 -2.0145
N 2.1548 -0.2225 -1.8251
H -1.5023 2.6291 0.1627
N 0.8707 3.8173 2.2321
H 2.2326 2.6979 3.2836
H 1.6733 -1.2165 -0.1644
H -0.1114 0.9878 -1.2654
C -1.2428 -2.4814 -1.4345
H 1.4280 0.4967 2.4508
C 1.4066 2.6478 2.5859
O -1.7190 -3.4100 -2.2974
O -0.1647 -0.9663 1.4461
H -0.4474 -1.8048 1.0403
C -1.6453 -4.5466 -1.5576
C -0.1532 3.7721 1.3747
C -0.6638 2.5948 0.8472
H -1.9753 -5.4638 -2.0080
C 1.3112 -0.5325 -0.9177
C -0.0931 1.3815 1.2219
N -1.1743 -4.3638 -0.3792
N -0.9132 -2.9901 -0.2910
O 1.6005 0.6593 -2.7581

Frequencies (harmonic, cm-1): 19, 30, 39, 52, 65, 84, 123, 168, 197, 212, 241, 243, 286, 307, 368, 383, 413, 436, 498, 531, 550, 620, 642, 648, 676, 700, 712, 729, 742, 772, 826, 848, 872, 889, 904, 926, 963, 975, 980, 984, 1006, 1008, 1020, 1088, 1100, 1114, 1120, 1141, 1209, 1218, 1237, 1248, 1253, 1278, 1304, 1308, 1320, 1356, 1374, 1392, 1443, 1493, 1520, 1532, 1572, 1614, 1648, 1690, 3006, 3075, 3166, 3175, 3183, 3218, 3225, 3304, 3555, 3841
Zero-point energy: 538.4 kJ/mol
Entropy at 298.15 K (vibrations below 60 cm^-1 counted as 60): 540.2 J/(mol K)
Rotational constants (GHz): 0.763, 0.222, 0.201